Geometry, computed (isolated molecules, Å, at the energy minimum)

**NC[C@H]1C(=O)N[C@@H]1CC(=O)O, C6H10N2O3**

Rotational constants (GHz): 2.186, 0.594, 0.542

21
NC[C@H]1C(=O)N[C@@H]1CC(=O)O C6H10N2O3
C 0.9858 -0.6566 1.2726
H -2.1108 1.1121 -2.0608
C 0.1314 0.1065 0.2894
C 1.5770 0.2524 2.3137
C 0.4390 0.5802 -1.7221
H -3.3906 0.4150 -1.3436
H -1.7974 -1.2343 -2.3490
H 1.8132 -1.1540 0.7621
O 0.5196 0.9745 -2.8575
H -0.7378 0.5525 0.7713
H -2.1845 -1.4382 -0.6432
H 1.1921 1.9986 -0.2750
N 0.8694 1.0777 -0.5246
H 0.2887 -1.5470 -1.1819
H 0.4096 -1.4326 1.7788
O 2.2538 -0.4347 3.2529
N -2.3893 0.5307 -1.2794
C -1.7192 -0.7638 -1.3635
C -0.2494 -0.6113 -1.0301
H 2.6148 0.2193 3.8646
O 1.4846 1.4529 2.3253

**NC[C@H]1C(=O)N[C@H]1c1ccc(F)cc1, C10H11FN2O**

Rotational constants (GHz): 1.436, 0.397, 0.364

25
NC[C@H]1C(=O)N[C@H]1c1ccc(F)cc1 C10H11FN2O
C -1.5812 -0.0811 -1.1018
H 1.1906 3.0503 -0.1232
C -0.2651 1.4111 0.4116
C -1.6885 -1.0350 -2.1068
C 0.5966 -0.5539 1.9795
N 0.9243 2.2629 0.4459
C 1.3123 1.9098 1.7137
H -1.1949 1.9792 0.4665
C 0.8028 -0.0167 -1.3840
H -0.3153 -2.3578 2.2788
H 1.7681 0.3845 -1.1083
H -2.4766 0.2661 -0.6019
H -0.5462 1.1478 2.6044
H -0.9324 -1.5221 1.0343
F -0.6230 -2.3789 -3.7085
C 0.1718 0.8891 1.8279
N -0.5739 -1.4284 1.9764
O 2.2073 2.2827 2.4234
H -2.6429 -1.4397 -2.4084
C 0.7151 -0.9662 -2.3965
H 1.5911 -1.3206 -2.9189
C -0.5312 -1.4604 -2.7341
H 1.3349 -0.8051 1.2095
H 1.0961 -0.6483 2.9435
C -0.3398 0.4308 -0.7229